Calculated geometry (isolated molecules, Å, at the energy minimum)

28
C10H13NO3S
N 0.8931 1.5776 -0.8534
O -0.8683 -0.5230 -0.8832
C -0.4310 -0.1273 0.3921
O 0.8794 1.4812 1.4381
C 0.4944 1.0432 0.2167
H 0.1137 -0.9298 0.8965
C -2.1661 -2.2978 0.1659
H 0.4722 1.0956 -1.6419
C -2.1505 -1.9408 -2.2240
H 3.8856 4.2127 1.7596
C -3.4709 -3.7279 -1.2850
C 4.1933 3.5486 0.9532
O 3.9378 1.4675 2.5617
C -3.0190 -3.0063 -2.3890
H -1.2683 0.1726 1.0272
C -1.7244 -1.5873 -0.9443
C -3.0409 -3.3689 -0.0176
H 3.8741 3.9247 -0.0170
H -3.3828 -3.9190 0.8476
S 3.4933 1.9137 1.2217
H -3.3466 -3.2748 -3.3831
H 1.5714 3.2653 0.6454
H -1.7908 -1.3705 -3.0680
C 1.7993 2.5520 1.4346
H -4.1480 -4.5588 -1.4167
H -1.8458 -2.0386 1.1629
H 1.7735 2.9934 2.4286
H 5.2723 3.4227 0.9713

Structure: C[S@@](=O)COC(=N)COc1ccccc1

13
C4H5FN2S
H -1.7955 0.3001 0.5904
C -0.7541 0.1763 0.8893
H 0.4812 3.2233 2.6384
S -1.2622 -2.3157 -0.8437
N 0.6498 -1.1855 -2.2196
C 0.1312 2.3542 2.1389
H 0.8035 0.5714 -0.5155
H 0.9444 -2.1382 -2.4021
F 1.8600 -0.4555 -2.0559
H -0.7133 -0.6940 1.5452
C -0.2736 1.3678 1.5806
C -0.1336 -1.1337 -1.0590
N 0.0624 -0.0705 -0.2870

Structure: C#CCNC(=S)NF

19
C6H9FO3
C 0.4283 -0.9540 -0.7351
H 2.1422 0.8106 0.2283
O -0.8881 1.1152 -0.9978
O -0.7552 -1.4380 -0.3631
C -1.0911 1.5921 0.3332
H -1.7542 -3.0797 0.2432
H 0.4648 2.4170 1.6503
C 0.3910 0.5296 -1.0813
C 1.2435 1.3270 -0.0959
H -1.4817 2.6063 0.2685
H 1.5069 2.2838 -0.5434
C -0.7241 -2.8133 0.0389
C 0.2604 1.5431 1.0368
H 0.7409 0.6207 -2.1079
H -1.8011 0.9560 0.8621
O 1.4445 -1.5992 -0.7975
H -0.3130 -3.4306 -0.7549
F 0.2991 0.4354 1.8845
H -0.1131 -2.9218 0.9313

Structure: COC(=O)[C@@H]1C[C@H](F)CO1